# Geometry of Nc1cn[nH]c1N(c1cccnc1)[C@H](Br)/N=C/C1CCCCCC1, C17H23BrN6, computed (isolated molecules, Å, at the energy minimum)

47
Nc1cn[nH]c1N(c1cccnc1)[C@H](Br)/N=C/C1CCCCCC1
N -1.315 -2.290 0.981
C -0.029 -2.127 1.504
C 0.403 -2.115 2.846
N 1.730 -2.003 2.938
N 2.157 -1.950 1.678
C 1.135 -2.021 0.776
N 1.335 -2.007 -0.612
C 1.848 -3.161 -1.240
C 1.643 -4.409 -0.651
C 2.117 -5.535 -1.302
C 2.775 -5.387 -2.518
N 2.985 -4.201 -3.087
C 2.539 -3.113 -2.454
C 1.387 -0.757 -1.241
Br 3.328 0.020 -1.082
N 0.371 0.096 -0.757
C 0.585 1.251 -0.283
C -0.513 2.155 0.187
C -1.867 1.453 0.239
C -3.083 2.372 0.369
C -2.911 3.584 1.286
C -2.330 4.798 0.562
C -0.866 4.691 0.150
C -0.483 3.448 -0.651
H -2.032 -2.032 1.641
H -1.431 -1.753 0.132
H -0.190 -2.188 3.742
H 3.129 -1.799 1.474
H 1.117 -4.484 0.290
H 1.973 -6.516 -0.874
H 3.152 -6.248 -3.052
H 2.764 -2.171 -2.933
H 1.322 -0.852 -2.318
H 1.603 1.640 -0.209
H -0.221 2.443 1.204
H -1.979 0.844 -0.660
H -1.845 0.752 1.078
H -3.372 2.736 -0.620
H -3.920 1.764 0.716
H -2.295 3.325 2.153
H -3.888 3.867 1.682
H -2.939 4.979 -0.329
H -2.440 5.682 1.193
H -0.608 5.577 -0.433
H -0.237 4.720 1.045
H 0.528 3.596 -1.036
H -1.129 3.329 -1.525

Rotational constants (GHz): 0.327, 0.116, 0.102